Calculated bonds broken and formed (gas phase, 298.15 K, bond dissociation enthalpies in kJ/mol, machine-learned potential, ±2 kJ/mol)

O=CC(=O)c1ccc([N+](=O)[O-])cc1 + F (hydrogen fluoride) → O=[N+]([O-])c1ccc(F)cc1 + O=CC=O (glyoxal); broken C-C in O=CC(=O)c1ccc([N+](=O)[O-])cc1 397.0, F-H in F (hydrogen fluoride) 570.3; formed C-F in O=[N+]([O-])c1ccc(F)cc1 529.9, C-H in O=CC=O (glyoxal) 366.6; ΔH 967.3 - 896.5 = 70.8 kJ/mol